Bond lengths and angles, calculated (gas phase, atoms numbered as in the SMILES, hydrogens last)

CC(C)(C)c1nc(/C=N\O)nnc1C(F)(F)F:

bond	length (Å)
C1-C2	1.533
C2-C3	1.532
C2-C4	1.536
C2-C5	1.529
C5:N6	1.324
N6:C7	1.340
C7-C8	1.462
C8=N9	1.290
N9-O10	1.356
C7:N11	1.334
N11:N12	1.321
N12:C13	1.323
C13-C14	1.523
C14-F15	1.338
C14-F16	1.337
C14-F17	1.321
C13:C5	1.427
C1-H18	1.090
C1-H19	1.085
C1-H20	1.089
C3-H21	1.083
C3-H22	1.089
C3-H23	1.090
C4-H24	1.086
C4-H25	1.090
C4-H26	1.090
C8-H27	1.080
O10-H28	0.983

angle	value (degrees)
C1-C2-C3	107.4
C1-C2-C4	108.0
C1-C2-C5	109.0
C3-C2-C4	110.7
C3-C2-C5	113.5
C4-C2-C5	108.1
C2-C5-N6	115.0
C2-C5-C13	128.7
N6-C5-C13	116.3
C5-N6-C7	118.9
N6-C7-C8	116.5
N6-C7-N11	124.7
C8-C7-N11	118.8
C7-C8-N9	129.1

CC(C)(C)c1nc(C[C@@H](/C=N\O)Cc2ccsn2)co1:

bond	length (Å)
C1-C2	1.532
C2-C3	1.524
C2-C4	1.531
C2-C5	1.497
C5:N6	1.293
N6:C7	1.398
C7-C8	1.490
C8-C9	1.537
C9-C10	1.500
C10=N11	1.277
N11-O12	1.412
C9-C13	1.542
C13-C14	1.496
C14:C15	1.423
C15:C16	1.367
C16:S17	1.698
S17:N18	1.647
C7:C19	1.350
C19:O20	1.369
O20:C5	1.355
N18:C14	1.323
C1-H21	1.090
C1-H22	1.089
C1-H23	1.090
C3-H24	1.090
C3-H25	1.089
C3-H26	1.088
C4-H27	1.090
C4-H28	1.089
C4-H29	1.090
C8-H30	1.090
C8-H31	1.091
C9-H32	1.092
C10-H33	1.083
O12-H34	0.959
C13-H35	1.089
C13-H36	1.089
C15-H37	1.079
C16-H38	1.077
C19-H39	1.074

angle	value (degrees)
C1-C2-C3	110.0
C1-C2-C4	109.6
C1-C2-C5	108.9
C3-C2-C4	110.1
C3-C2-C5	109.1
C4-C2-C5	109.1
C2-C5-N6	128.9
C2-C5-O20	117.4
N6-C5-O20	113.8
C5-N6-C7	105.0
N6-C7-C8	122.1
N6-C7-C19	108.3
C8-C7-C19	129.6
C7-C8-C9	114.2

CC(C)(C)c1nc(CN)c(NC(=O)CCl)s1:

bond	length (Å)
C1-C2	1.530
C2-C3	1.531
C2-C4	1.526
C2-C5	1.512
C5:N6	1.304
N6:C7	1.371
C7-C8	1.499
C8-N9	1.469
C7:C10	1.369
C10-N11	1.393
N11-C12	1.347
C12=O13	1.221
C12-C14	1.516
C14-Cl15	1.779
C10:S16	1.723
S16:C5	1.733
C1-H17	1.091
C1-H18	1.090
C1-H19	1.088
C3-H20	1.091
C3-H21	1.091
C3-H22	1.088
C4-H23	1.091
C4-H24	1.090
C4-H25	1.091
C8-H26	1.092
C8-H27	1.092
N9-H28	1.012
N9-H29	1.011
N11-H30	1.018
C14-H31	1.085
C14-H32	1.085

angle	value (degrees)
C1-C2-C3	109.5
C1-C2-C4	109.7
C1-C2-C5	108.5
C3-C2-C4	109.6
C3-C2-C5	108.2
C4-C2-C5	111.3
C2-C5-N6	122.8
C2-C5-S16	122.5
N6-C5-S16	114.7
C5-N6-C7	111.5
N6-C7-C8	119.3
N6-C7-C10	114.5
C8-C7-C10	126.1
C7-C8-N9	111.1

CC(C)(C)c1nc(Cl)ccc1CCO:

bond	length (Å)
C1-C2	1.535
C2-C3	1.530
C2-C4	1.534
C2-C5	1.534
C5:N6	1.343
N6:C7	1.313
C7-Cl8	1.737
C7:C9	1.385
C9:C10	1.383
C10:C11	1.398
C11-C12	1.508
C12-C13	1.530
C13-O14	1.417
C11:C5	1.411
C1-H15	1.088
C1-H16	1.091
C1-H17	1.090
C3-H18	1.087
C3-H19	1.091
C3-H20	1.089
C4-H21	1.091
C4-H22	1.086
C4-H23	1.090
C9-H24	1.079
C10-H25	1.082
C12-H26	1.085
C12-H27	1.091
C13-H28	1.089
C13-H29	1.092
O14-H30	0.959

angle	value (degrees)
C1-C2-C3	107.5
C1-C2-C4	110.5
C1-C2-C5	109.1
C3-C2-C4	106.9
C3-C2-C5	110.3
C4-C2-C5	112.4
C2-C5-N6	114.2
C2-C5-C11	125.0
N6-C5-C11	120.6
C5-N6-C7	120.1
N6-C7-Cl8	116.6
N6-C7-C9	124.4
Cl8-C7-C9	119.0
C7-C9-C10	116.0

CC(C)(C)c1nc(N(CC#N)CS(N)(=O)=O)cs1:

bond	length (Å)
C1-C2	1.531
C2-C3	1.525
C2-C4	1.531
C2-C5	1.510
C5:N6	1.307
N6:C7	1.369
C7-N8	1.392
N8-C9	1.444
C9-C10	1.479
C10#N11	1.156
N8-C12	1.434
C12-S13	1.804
S13-N14	1.624
S13=O15	1.425
S13=O16	1.430
C7:C17	1.371
C17:S18	1.712
S18:C5	1.719
C1-H19	1.088
C1-H20	1.090
C1-H21	1.090
C3-H22	1.089
C3-H23	1.091
C3-H24	1.091
C4-H25	1.090
C4-H26	1.091
C4-H27	1.089
C9-H28	1.087
C9-H29	1.091
C12-H30	1.090
C12-H31	1.085
N14-H32	1.012
N14-H33	1.010
C17-H34	1.075

angle	value (degrees)
C1-C2-C3	109.8
C1-C2-C4	109.6
C1-C2-C5	108.4
C3-C2-C4	109.7
C3-C2-C5	111.1
C4-C2-C5	108.2
C2-C5-N6	122.6
C2-C5-S18	123.4
N6-C5-S18	114.0
C5-N6-C7	111.2
N6-C7-N8	118.4
N6-C7-C17	115.5
N8-C7-C17	126.2
C7-N8-C9	117.4

CC(C)(C)c1nc(/N=N\c2nnon2)n[nH]1:

bond	length (Å)
C1-C2	1.530
C2-C3	1.532
C2-C4	1.527
C2-C5	1.500
C5:N6	1.319
N6:C7	1.358
C7-N8	1.409
N8=N9	1.249
N9-C10	1.419
C10:N11	1.382
N11:N12	1.253
N12:O13	1.388
O13:N14	1.363
C7:N15	1.324
N15:N16	1.343
N16:C5	1.352
N14:C10	1.294
C1-H17	1.088
C1-H18	1.090
C1-H19	1.090
C3-H20	1.090
C3-H21	1.089
C3-H22	1.090
C4-H23	1.091
C4-H24	1.092
C4-H25	1.089
N16-H26	1.004

angle	value (degrees)
C1-C2-C3	109.7
C1-C2-C4	110.2
C1-C2-C5	108.5
C3-C2-C4	110.0
C3-C2-C5	107.9
C4-C2-C5	110.6
C2-C5-N6	125.7
C2-C5-N16	125.5
N6-C5-N16	108.8
C5-N6-C7	103.1
N6-C7-N8	127.6
N6-C7-N15	115.4
N8-C7-N15	116.9
C7-N8-N9	121.6